Conformers, calculated (isolated molecules, atoms numbered as in the SMILES, hydrogens last, machine-learned potential, ±0.004 eV)

CCO[C@]12CC[C@H](/C=C/C3CCCC3)[C@@H]1N(/C=N\O)CC2

conformer	shape	ΔE (eV)
1	C1-C2-O3-C4 -166°; C2-O3-C4-C5 -63°; C6-C7-C8-C9 120°; C8-C9-C10-C11 -122°; C15-N16-C17-N18 173°	0.000
2	C1-C2-O3-C4 -173°; C2-O3-C4-C5 -66°; C6-C7-C8-C9 120°; C8-C9-C10-C11 -2°; C15-N16-C17-N18 174°	0.025
3	C1-C2-O3-C4 -61°; C2-O3-C4-C5 -48°; C6-C7-C8-C9 122°; C8-C9-C10-C11 121°; C15-N16-C17-N18 174°	0.133
4	C1-C2-O3-C4 -62°; C2-O3-C4-C5 -48°; C6-C7-C8-C9 119°; C8-C9-C10-C11 122°; C15-N16-C17-N18 173°	0.135
5	C1-C2-O3-C4 -167°; C2-O3-C4-C5 -59°; C6-C7-C8-C9 40°; C8-C9-C10-C11 124°; C15-N16-C17-N18 -8°	0.150

CCO[C@]12CC[C@H](/C=C\C3CCCC3)[C@H]1N(/C=N\O)CC2

conformer	shape	ΔE (eV)
1	C1-C2-O3-C4 163°; C2-O3-C4-C5 -73°; C6-C7-C8-C9 145°; C8-C9-C10-C11 -119°; C15-N16-C17-N18 -178°	0.000
2	C1-C2-O3-C4 -164°; C2-O3-C4-C5 64°; C6-C7-C8-C9 141°; C8-C9-C10-C11 -129°; C15-N16-C17-N18 -180°	0.009
3	C1-C2-O3-C4 176°; C2-O3-C4-C5 -75°; C6-C7-C8-C9 117°; C8-C9-C10-C11 -120°; C15-N16-C17-N18 -43°	0.020
4	C1-C2-O3-C4 165°; C2-O3-C4-C5 164°; C6-C7-C8-C9 167°; C8-C9-C10-C11 116°; C15-N16-C17-N18 170°	0.058
5	C1-C2-O3-C4 -60°; C2-O3-C4-C5 -48°; C6-C7-C8-C9 126°; C8-C9-C10-C11 -121°; C15-N16-C17-N18 163°	0.109

CC(=O)[C@H]1C[C@]2(C(C)(C)C)C[C@H](N)O[C@@]12O

conformer	shape	ΔE (eV)
1	C1-C2-C4-C5 -148°; C5-C6-C7-C8 43°; C11-C12-N13-H35 55°; O14-C15-O16-H37 -24°; hydrogen bond O16-H···N13 1.87 Å	0.000
2	C1-C2-C4-C5 -147°; C5-C6-C7-C8 166°; C11-C12-N13-H35 -60°; O14-C15-O16-H37 73°	0.021
3	C1-C2-C4-C5 -147°; C5-C6-C7-C8 -76°; C11-C12-N13-H35 176°; O14-C15-O16-H37 177°; hydrogen bond N13-H···O16 2.22 Å	0.081